Computed torsional profiles of c1ccn([C@@H]2CO2)c1 (gas phase, the rest relaxed at each angle, atoms numbered as in the SMILES, hydrogens last, ±0.4 kJ/mol)

C3-N4-C5-C6 angle (degrees): relative energy (kJ/mol)
0: 1
15: 1
30: 0
45: 0
60: 2
75: 4
90: 5
105: 5
120: 5
135: 3
150: 2
165: 1
180: 1
195: 1
210: 0
225: 0
240: 1
255: 3
270: 5
285: 5
300: 4
315: 3
330: 2
345: 2